## Computed conformers (isolated molecules, atoms numbered as in the SMILES, hydrogens last, ±0.1 kcal/mol)

### COC(=O)C[C@H](N)Cc1ccccc1

conformer	shape	energy above the lowest (kcal/mol)
1	C1-O2-C3-O4 1°; O2-C3-C5-C6 180°; C3-C5-C6-N7 -65°; C5-C6-N7-H21 -174°; C5-C6-C8-C9 -178°	0.00
2	C1-O2-C3-O4 0°; O2-C3-C5-C6 178°; C3-C5-C6-N7 -65°; C5-C6-N7-H21 69°; C5-C6-C8-C9 -62°	0.48
3	C1-O2-C3-O4 -1°; O2-C3-C5-C6 167°; C3-C5-C6-N7 67°; C5-C6-N7-H21 -68°; C5-C6-C8-C9 -52°	0.94
4	C1-O2-C3-O4 -2°; O2-C3-C5-C6 169°; C3-C5-C6-N7 64°; C5-C6-N7-H21 176°; C5-C6-C8-C9 -174°; hydrogen bond N7-H···O4 2.26 Å	1.06
5	C1-O2-C3-O4 1°; O2-C3-C5-C6 -163°; C3-C5-C6-N7 -172°; C5-C6-N7-H21 65°; C5-C6-C8-C9 -176°	1.17

### COC[C@H](N)CC(C)C

conformer	shape	energy above the lowest (kcal/mol)
1	C1-O2-C3-C4 178°; O2-C3-C4-N5 -62°; C3-C4-N5-H16 55°; C3-C4-C6-C7 179°; C4-C6-C7-C8 59°	0.00
2	C1-O2-C3-C4 -175°; O2-C3-C4-N5 68°; C3-C4-N5-H16 -178°; C3-C4-C6-C7 -57°; C4-C6-C7-C8 179°	1.00
3	C1-O2-C3-C4 -77°; O2-C3-C4-N5 -54°; C3-C4-N5-H16 45°; C3-C4-C6-C7 -179°; C4-C6-C7-C8 60°	1.50
4	C1-O2-C3-C4 -179°; O2-C3-C4-N5 -174°; C3-C4-N5-H16 55°; C3-C4-C6-C7 -178°; C4-C6-C7-C8 60°	1.52
5	C1-O2-C3-C4 -79°; O2-C3-C4-N5 -52°; C3-C4-N5-H16 -70°; C3-C4-C6-C7 -58°; C4-C6-C7-C8 -179°	2.18

### COCC(N)COC

conformer	shape	energy above the lowest (kcal/mol)
1	C1-O2-C3-C4 177°; O2-C3-C4-N5 -64°; C3-C4-N5-H15 179°; C3-C4-C6-O7 -177°; C4-C6-O7-C8 -177°	0.00
2	C1-O2-C3-C4 -175°; O2-C3-C4-N5 64°; C3-C4-N5-H15 -173°; C3-C4-C6-O7 -176°; C4-C6-O7-C8 -176°	0.09
3	C1-O2-C3-C4 179°; O2-C3-C4-N5 175°; C3-C4-N5-H15 -52°; C3-C4-C6-O7 -64°; C4-C6-O7-C8 -178°	0.49
4	C1-O2-C3-C4 179°; O2-C3-C4-N5 58°; C3-C4-N5-H15 -46°; C3-C4-C6-O7 -56°; C4-C6-O7-C8 179°	0.66
5	C1-O2-C3-C4 78°; O2-C3-C4-N5 60°; C3-C4-N5-H15 -175°; C3-C4-C6-O7 177°; C4-C6-O7-C8 175°	1.26

### COC[C@H](N)C[N+](=O)[O-]

conformer	shape	energy above the lowest (kcal/mol)
1	C1-O2-C3-C4 -174°; O2-C3-C4-N5 65°; C3-C4-N5-H16 -63°; C3-C4-C6-N7 -177°; C4-C6-N7-O8 -105°	0.00
2	C1-O2-C3-C4 174°; O2-C3-C4-N5 57°; C3-C4-N5-H16 75°; C3-C4-C6-N7 -58°; C4-C6-N7-O8 -61°	0.35
3	C1-O2-C3-C4 178°; O2-C3-C4-N5 -63°; C3-C4-N5-H16 165°; C3-C4-C6-N7 -68°; C4-C6-N7-O8 -78°	0.84
4	C1-O2-C3-C4 178°; O2-C3-C4-N5 -176°; C3-C4-N5-H16 -168°; C3-C4-C6-N7 -166°; C4-C6-N7-O8 -73°; hydrogen bond N5-H···O8 2.24 Å	0.92
5	C1-O2-C3-C4 -169°; O2-C3-C4-N5 -175°; C3-C4-N5-H16 -77°; C3-C4-C6-N7 59°; C4-C6-N7-O8 75°	0.96

### CS(=O)(=O)C[C@H](N)CC(N)=O

conformer	shape	energy above the lowest (kcal/mol)
1	C1-S2-C5-C6 164°; S2-C5-C6-N7 -170°; C5-C6-N7-H18 156°; C5-C6-C8-C9 60°; C6-C8-C9-N10 -109°; hydrogen bond N7-H···O11 2.20 Å; hydrogen bond N10-H···O3 2.07 Å	0.00
2	C1-S2-C5-C6 -162°; S2-C5-C6-N7 73°; C5-C6-N7-H18 -68°; C5-C6-C8-C9 -66°; C6-C8-C9-N10 113°; hydrogen bond N7-H···O3 2.21 Å; hydrogen bond N10-H···O4 2.09 Å	1.04
3	C1-S2-C5-C6 -74°; S2-C5-C6-N7 -83°; C5-C6-N7-H18 59°; C5-C6-C8-C9 -69°; C6-C8-C9-N10 175°; hydrogen bond N7-H···O3 2.25 Å	1.62
4	C1-S2-C5-C6 -75°; S2-C5-C6-N7 -70°; C5-C6-N7-H18 55°; C5-C6-C8-C9 -165°; C6-C8-C9-N10 -35°; hydrogen bond N7-H···O3 2.15 Å; hydrogen bond N10-H···N7 2.05 Å	1.89
5	C1-S2-C5-C6 178°; S2-C5-C6-N7 -71°; C5-C6-N7-H18 -62°; C5-C6-C8-C9 -167°; C6-C8-C9-N10 -29°; hydrogen bond N7-H···O3 2.23 Å; hydrogen bond N10-H···N7 2.04 Å	2.14

### CS(=O)(=O)C[C@H](N)CC1CC1

conformer	shape	energy above the lowest (kcal/mol)
1	C1-S2-C5-C6 91°; S2-C5-C6-N7 -54°; C5-C6-N7-H18 -162°; C5-C6-C8-C9 -59°; C6-C8-C9-C10 -77°	0.00
2	C1-S2-C5-C6 -90°; S2-C5-C6-N7 52°; C5-C6-N7-H18 -83°; C5-C6-C8-C9 -54°; C6-C8-C9-C10 93°	0.08
3	C1-S2-C5-C6 172°; S2-C5-C6-N7 -80°; C5-C6-N7-H18 180°; C5-C6-C8-C9 -69°; C6-C8-C9-C10 -78°; hydrogen bond N7-H···O3 2.22 Å	0.20
4	C1-S2-C5-C6 -72°; S2-C5-C6-N7 -70°; C5-C6-N7-H18 50°; C5-C6-C8-C9 -64°; C6-C8-C9-C10 163°; hydrogen bond N7-H···O4 2.18 Å	0.59
5	C1-S2-C5-C6 -160°; S2-C5-C6-N7 76°; C5-C6-N7-H18 -68°; C5-C6-C8-C9 -59°; C6-C8-C9-C10 -75°; hydrogen bond N7-H···O4 2.22 Å	0.76